A distorted molecule: calculated positions (Å), displacements from the relaxed shape (Å), forces (eV/Å, ±0.009) and work on the way back, half of force times distance (eV); atoms in the order of the SMILES, hydrogens last

## C=CC/C(O)=C\C(F)(F)F

Positions:
C1 -0.359 2.737 0.490
C2 0.190 1.481 0.503
C3 0.242 0.715 -0.387
C4 -0.665 -0.662 0.190
O5 -1.744 -0.249 0.555
C6 -0.328 -1.937 -0.104
C7 1.007 -2.468 -0.731
F8 1.163 -2.100 -1.875
F9 0.928 -3.632 -0.644
F10 2.016 -1.986 0.099
H11 -0.979 2.966 -0.235
H12 -0.263 3.522 1.288
H13 0.786 1.530 1.500
H14 -0.368 1.038 -1.350
H15 1.277 0.302 -0.520
H16 -1.748 0.746 0.646
H17 -0.904 -2.769 0.348

Displacements:
C1 0.003 -0.088 -0.100
C2 -0.088 -0.177 -0.152
C3 0.050 0.112 0.023
C4 -0.022 -0.103 0.128
O5 0.097 -0.019 -0.045
C6 -0.001 -0.084 -0.067
C7 0.072 -0.129 -0.083
F8 0.063 -0.162 0.048
F9 -0.036 0.043 0.010
F10 -0.023 -0.057 0.093
H11 -0.030 -0.128 0.045
H12 0.034 -0.025 -0.102
H13 -0.079 0.117 -0.032
H14 -0.083 0.018 -0.051
H15 0.095 0.044 0.172
H16 0.095 0.030 -0.140
H17 0.103 -0.160 0.027

Forces:
C1 1.753 -1.036 3.752
C2 0.821 17.583 17.763
C3 -0.101 -16.033 -15.260
C4 7.420 -1.172 -4.958
O5 -7.009 3.048 3.073
C6 0.233 -0.114 0.866
C7 -3.988 9.480 7.654
F8 2.018 2.454 -6.794
F9 0.741 -11.546 0.549
F10 0.727 -0.321 -0.880
H11 -2.756 1.430 -3.919
H12 0.016 -1.309 -0.631
H13 -0.497 -1.519 -1.728
H14 1.579 -0.839 1.560
H15 -0.992 0.243 -0.712
H16 -0.056 -1.074 0.189
H17 0.091 0.726 -0.525

Work:
C1 0.139
C2 2.942
C3 1.076
C4 0.339
O5 0.438
C6 0.024
C7 1.073
F8 0.298
F9 0.259
F10 0.040
H11 0.138
H12 -0.049
H13 0.042
H14 0.113
H15 0.103
H16 0.032
H17 0.060

Sum of the work: 7.068 eV. Energy above the relaxed shape: 6.178 eV